# Computed bond dissociation enthalpy by substituent (gas phase, 298.15 K, machine-learned potential, ±2 kJ/mol)

substituent: molecule | product | bond dissociation enthalpy (kJ/mol)
dihydroxyboryl: O=C(OCCCO)OCB(O)O | O=C(O[CH]B(O)O)OCCCO + [H] | 386.4
cyanomethyl: N#CCCOC(=O)OCCCO | N#CC[CH]OC(=O)OCCCO + [H] | 426.3
trifluoromethoxy: O=C(OCCCO)OCOC(F)(F)F | O=C(O[CH]OC(F)(F)F)OCCCO + [H] | 428.6
4-chlorophenyl: O=C(OCCCO)OCc1ccc(Cl)cc1 | O=C(O[CH]c1ccc(Cl)cc1)OCCCO + [H] | 375.7
H: COC(=O)OCCCO | [CH2]OC(=O)OCCCO + [H] | 418.8
fluoro: O=C(OCF)OCCCO | O=C(O[CH]F)OCCCO + [H] | 432.0
silyl: O=C(OC[SiH3])OCCCO | O=C(O[CH][SiH3])OCCCO + [H] | 392.2

ethynyl: C#CCC#CCC(N)=O | [C]#CCC#C + [CH2]C(N)=O | 514.3
carbamoyl: NC(=O)CC#CCC(N)=O | [CH2]C(N)=O + [C]#CCC(N)=O | 515.4
methyl: CCC#CCC(N)=O | [C]#CCC + [CH2]C(N)=O | 509.1
cyclopropyl: NC(=O)CC#CCC1CC1 | [CH2]C(N)=O + [C]#CCC1CC1 | 511.5
H: CC#CCC(N)=O | [C]#CC + [CH2]C(N)=O | 509.2
tert-butyl: CC(C)(C)CC#CCC(N)=O | [C]#CCC(C)(C)C + [CH2]C(N)=O | 510.6
methylsulfonyl: CS(=O)(=O)CC#CCC(N)=O | [C]#CCS(C)(=O)=O + [CH2]C(N)=O | 526.9
vinyl: C=CCC#CCC(N)=O | [C]#CCC=C + [CH2]C(N)=O | 511.6
nitro: NC(=O)CC#CC[N+](=O)[O-] | [CH2]C(N)=O + [C]#CC[N+](=O)[O-] | 527.6
mercapto: NC(=O)CC#CCS | [CH2]C(N)=O + [C]#CCS | 514.2
trifluoromethyl: NC(=O)CC#CCC(F)(F)F | [CH2]C(N)=O + [C]#CCC(F)(F)F | 515.8
aminomethyl: NCCC#CCC(N)=O | [C]#CCCN + [CH2]C(N)=O | 516.0
benzyl: NC(=O)CC#CCCc1ccccc1 | [CH2]C(N)=O + [C]#CCCc1ccccc1 | 518.9
methoxy: COCC#CCC(N)=O | [C]#CCOC + [CH2]C(N)=O | 510.7
acetamido: CC(=O)NCC#CCC(N)=O | [C]#CCNC(C)=O + [CH2]C(N)=O | 523.7
ethyl: CCCC#CCC(N)=O | [C]#CCCC + [CH2]C(N)=O | 509.9
isopropyl: CC(C)CC#CCC(N)=O | [C]#CCC(C)C + [CH2]C(N)=O | 510.2
hydroxy: NC(=O)CC#CCO | [CH2]C(N)=O + [C]#CCO | 511.5
chloro: NC(=O)CC#CCCl | [CH2]C(N)=O + [C]#CCCl | 515.8
carboxy: NC(=O)CC#CCC(=O)O | [CH2]C(N)=O + [C]#CCC(=O)O | 525.6